Cross cut from copper, Cu42, calculated

Root-mean-square spreads of the atoms along three axes (Å): as cut 3.2 × 3.1 × 2.6, relaxed 2.5 × 2.2 × 1.8

Energy released: 24.9 eV, error not measured

Cup cut from silver, Ag68

Root-mean-square spreads of the atoms along three axes (Å): as cut 4.8 × 3.5 × 2.6, relaxed 3.1 × 2.8 × 2.7

Energy released: 27.5 eV, error not measured

Dog cut from silicon carbide, C20H48Si18, heated, 1.5 ps at each temperature

temperature (K),bonds left from before heating,pieces,outcome
300,100%,1,holds its shape
700,100%,1,holds its shape
1100,100%,1,holds its shape
1600,100%,1,holds its shape
2200,100%,1,holds its shape

Fish cut from diamond, C41H50, heated, 1.5 ps at each temperature

| temperature (K) | bonds left from before heating | pieces | outcome |
| --- | --- | --- | --- |
| 300 | 100% | 1 | holds its shape |
| 700 | 100% | 1 | holds its shape |
| 1100 | 100% | 1 | holds its shape |
| 1600 | 100% | 1 | holds its shape |
| 2200 | 99% | 1 | holds its shape |

Giraffe cut from diamond, C43H56, heated, 1.5 ps at each temperature

| temperature (K) | bonds left from before heating | pieces | outcome |
| --- | --- | --- | --- |
| 300 | 100% | 1 | holds its shape |
| 700 | 100% | 1 | holds its shape |
| 1100 | 100% | 1 | holds its shape |
| 1600 | 100% | 1 | holds its shape |
| 2200 | 100% | 1 | holds its shape |

Table cut from gold, Au56

Root-mean-square spreads of the atoms along three axes (Å): as cut 3.9 × 3.6 × 3.3, relaxed 2.9 × 2.6 × 2.6

Energy released: 40.6 eV, error not measured